Reaction enthalpies from bond strengths, calculated (isolated molecules, 298.15 K, bond dissociation enthalpies in kcal/mol, ±0.5 kcal/mol)

C#CCC(N)CC1CC1 + CCl → C#CCC(C)N + ClCC1CC1; broken C-C in C#CCC(N)CC1CC1 80.7, C-Cl in CCl 83.6; formed C-C in C#CCC(C)N 84.1, C-Cl in ClCC1CC1 82.3; ΔH 164.3 - 166.4 = -2.1 kcal/mol